## Electron affinities of radicals (computed, isolated molecules, 298.15 K, from a machine-learned potential, ±0.5 kcal/mol)

| radical | anion | electron affinity (kcal/mol) |
| --- | --- | --- |
| [C]#CC=CC(=O)CCC | [C-]#CC=CC(=O)CCC | 85.7 |
| C#CC=CC(=O)[CH]CC | C#CC=CC(=O)[CH-]CC | 50.4 |
| COC1=N[N]C(F)=C1 | COc1cc(F)[n-]n1 | 64.1 |
| [CH2]C(=O)CNCC(C)C | [CH2-]C(=O)CNCC(C)C | 47.2 |
| CC(=O)[CH]NCC(C)C | CC(=O)[CH-]NCC(C)C | 25.6 |
| CC(=O)C[N]CC(C)C | CC(=O)C[N-]CC(C)C | 29.9 |
| C=C(C)CC(=N)C[O] | C=C(C)CC(=N)C[O-] | 56.5 |
| O=C(C=CC[S])CF | O=C(C=CC[S-])CF | 61.5 |
| O=C([CH]F)C=CCS | O=C(C=CCS)[CH-]F | 49.1 |